# Calculated geometry of FC(F)(F)Oc1nnc(Oc2ccno2)[nH]1, C6H3F3N4O3 (isolated molecules, Å, at the energy minimum)

19
FC(F)(F)Oc1nnc(Oc2ccno2)[nH]1
F -1.3635 -2.6635 3.2537
C -0.0873 -0.1261 -0.5224
C 2.8587 2.6802 -1.8194
C 1.2935 1.2109 -1.8169
N 0.3361 0.2088 0.6519
F -2.8071 -1.0754 3.1600
O 1.5431 1.5372 -3.0816
F -3.4038 -3.0968 2.7455
C -2.4298 -2.2183 2.6202
C -1.2566 -1.2232 0.8675
O -2.2084 -2.0937 1.2696
N -1.0994 -1.0361 -0.4706
H 2.0848 1.8119 0.1273
H 3.6323 3.3868 -1.5698
H -1.6134 -1.4462 -1.2298
N -0.4383 -0.5183 1.5706
N 2.5669 2.4969 -3.0797
C 2.0769 1.8829 -0.9412
O 0.3154 0.2822 -1.7348

Rotational constants (GHz): 2.419, 0.196, 0.188